Electron affinities of radicals, computed (isolated molecules, 298.15 K, from a machine-learned potential, ±0.02 eV)

| radical | anion | electron affinity (eV) |
| --- | --- | --- |
| COC(=O)C1CC[N]C1 | COC(=O)C1CC[N-]C1 | 0.955 |
| COC(=O)[C]1CCNC1 | COC(=O)[C-]1CCNC1 | 1.453 |